Calculated tautomeric equilibria (gas phase, 298.15 K, ±0.03 eV)

tautomer A,tautomer B,ΔH (A to B) (eV),ΔG (A to B) (eV),B at equilibrium (%)
O=C(CCO)COC(F)(F)F,OCC=C(O)COC(F)(F)F,0.375,0.386,<1
O=C(CCO)COC(F)(F)F,OCCC(O)=COC(F)(F)F,0.417,0.418,<1
C#Cc1cccc(NC(=O)COC(C)=O)c1,C#Cc1cccc(NC(O)=COC(C)=O)c1,1.106,1.076,<1
C#Cc1cccc(NC(=O)COC(C)=O)c1,C#Cc1cccc(NC(=O)COC(=C)O)c1,1.105,1.126,<1
C#Cc1cccc(NC(=O)COC(C)=O)c1,C#Cc1cccc(N=C(O)COC(C)=O)c1,0.527,0.521,<1
C#Cc1cccc(NC(=O)COC(C)=O)c1,C#Cc1cccc(N=C(O)COC(=C)O)c1,1.651,1.687,<1
Nc1cncc(NC(=O)c2ccc3oncc3c2)c1,Nc1cncc(N=C(O)c2ccc3oncc3c2)c1,0.424,0.426,<1